# Reaction enthalpies from bond strengths (calculated, gas phase, 298.15 K, bond dissociation enthalpies in kJ/mol, machine-learned potential, ±3 kJ/mol)

CP(C)C(O)(O)C[N+](=O)[O-] + N → CP(C)N + O=[N+]([O-])CC(O)O: ΔH -14.1 kJ/mol
  broken: P-C in CP(C)C(O)(O)C[N+](=O)[O-] 276.8, N-H in N 448.6
  formed: P-N in CP(C)N 342.8, C-H in O=[N+]([O-])CC(O)O 396.7

CS(=O)(=O)C(O)(O)Cc1ccc(Cl)cc1 + ClCl → Cl + CS(=O)(=O)C(O)(O)C(Cl)c1ccc(Cl)cc1: ΔH -110.4 kJ/mol
  broken: H-C in CS(=O)(=O)C(O)(O)Cc1ccc(Cl)cc1 381.5, Cl-Cl in ClCl 242.0
  formed: H-Cl in Cl 431.1, C-Cl in CS(=O)(=O)C(O)(O)C(Cl)c1ccc(Cl)cc1 302.8

CS(=O)(=O)CC(O)(O)c1ccccc1 + N → CS(=O)(=O)CC(O)(O)c1cccc(N)c1 + [H][H]: ΔH 47.1 kJ/mol
  broken: C-H in CS(=O)(=O)CC(O)(O)c1ccccc1 471.9, N-H in N 448.6
  formed: C-N in CS(=O)(=O)CC(O)(O)c1cccc(N)c1 438.0, H-H in [H][H] 435.4